**Conformers, computed (gas phase, atoms numbered as in the SMILES, hydrogens last, from a machine-learned potential, ±0.4 kJ/mol)**

CN(C)[C@H]1C[C@H](C(C)(C)C)CO1

{"conformer": "1", "shape": "C1-N2-C4-C5 176°; C5-C6-C7-C8 179°", "energy_above_the_lowest_kj_per_mol": 0.0}
{"conformer": "2", "shape": "C1-N2-C4-C5 70°; C5-C6-C7-C8 177°", "energy_above_the_lowest_kj_per_mol": 2.8}
{"conformer": "3", "shape": "C1-N2-C4-C5 -173°; C5-C6-C7-C8 64°", "energy_above_the_lowest_kj_per_mol": 5.3}
{"conformer": "4", "shape": "C1-N2-C4-C5 -54°; C5-C6-C7-C8 179°", "energy_above_the_lowest_kj_per_mol": 10.1}

CN(C)[C@H]1C[C@@H](C(C)(C)C)CO1

{"conformer": "1", "shape": "C1-N2-C4-C5 -68°; C5-C6-C7-C8 57°", "energy_above_the_lowest_kj_per_mol": 0.0}
{"conformer": "2", "shape": "C1-N2-C4-C5 -172°; C5-C6-C7-C8 61°", "energy_above_the_lowest_kj_per_mol": 3.5}
{"conformer": "3", "shape": "C1-N2-C4-C5 -58°; C5-C6-C7-C8 178°", "energy_above_the_lowest_kj_per_mol": 12.0}

CN(C)[C@H]1C[C@H](CO)CO1

{"conformer": "1", "shape": "C1-N2-C4-C5 -66°; C5-C6-C7-O8 -52°; C6-C7-O8-H23 -42°; hydrogen bond O8-H···O10 2.11 Å", "energy_above_the_lowest_kj_per_mol": 0.0}
{"conformer": "2", "shape": "C1-N2-C4-C5 66°; C5-C6-C7-O8 -50°; C6-C7-O8-H23 -41°; hydrogen bond O8-H···O10 2.08 Å", "energy_above_the_lowest_kj_per_mol": 2.3}
{"conformer": "3", "shape": "C1-N2-C4-C5 -59°; C5-C6-C7-O8 -178°; C6-C7-O8-H23 180°", "energy_above_the_lowest_kj_per_mol": 4.8}
{"conformer": "4", "shape": "C1-N2-C4-C5 -67°; C5-C6-C7-O8 64°; C6-C7-O8-H23 -177°", "energy_above_the_lowest_kj_per_mol": 6.1}
{"conformer": "5", "shape": "C1-N2-C4-C5 -59°; C5-C6-C7-O8 -175°; C6-C7-O8-H23 -66°", "energy_above_the_lowest_kj_per_mol": 6.1}

CN(C)[C@H]1C[C@@H](CO)CO1

{"conformer": "1", "shape": "C1-N2-C4-C5 -68°; C5-C6-C7-O8 177°; C6-C7-O8-H23 179°", "energy_above_the_lowest_kj_per_mol": 0.0}
{"conformer": "2", "shape": "C1-N2-C4-C5 169°; C5-C6-C7-O8 56°; C6-C7-O8-H23 180°", "energy_above_the_lowest_kj_per_mol": 0.5}
{"conformer": "3", "shape": "C1-N2-C4-C5 168°; C5-C6-C7-O8 -65°; C6-C7-O8-H23 -179°", "energy_above_the_lowest_kj_per_mol": 1.8}
{"conformer": "4", "shape": "C1-N2-C4-C5 168°; C5-C6-C7-O8 -67°; C6-C7-O8-H23 63°", "energy_above_the_lowest_kj_per_mol": 2.2}
{"conformer": "5", "shape": "C1-N2-C4-C5 67°; C5-C6-C7-O8 179°; C6-C7-O8-H23 178°", "energy_above_the_lowest_kj_per_mol": 2.7}